**Reaction thermochemistry, calculated (isolated molecules, 298.15 K, ±0.03 eV)**

reaction	type	ΔH (eV)	ΔG (eV)
C#CN1CCC(NC(C)=O)CC1=O + hydrogen, [H][H] = C=CN1CCC(NC(C)=O)CC1=O	hydrogenation of the C#C bond to C=C	-2.212	-1.806
C=CC1CCN(Cc2ccccc2)CC1 + bromine, BrBr = BrCC(Br)C1CCN(Cc2ccccc2)CC1	addition of bromine to the C=C bond	-1.201	-0.672